Bonds broken and formed, calculated (gas phase, 298.15 K, bond dissociation enthalpies in kJ/mol, ±2 kJ/mol)

CC1CNCN1P(C)C + chlorine, ClCl -> hydrogen chloride, Cl + CP(C)N1CNCC1(C)Cl: ΔH -160 kJ/mol
  broken: H-C in CC1CNCN1P(C)C 382, Cl-Cl in chlorine, ClCl 242
  formed: H-Cl in hydrogen chloride, Cl 431, C-Cl in CP(C)N1CNCC1(C)Cl 353

CC(=O)NC1CCCC(C(F)(F)F)O1 + hydrogen, [H][H] -> fluoroform, FC(F)F + CC(=O)NC1CCCCO1: ΔH -12 kJ/mol
  broken: C-C in CC(=O)NC1CCCC(C(F)(F)F)O1 404, H-H in hydrogen, [H][H] 435
  formed: C-H in fluoroform, FC(F)F 446, C-H in CC(=O)NC1CCCCO1 405

COP(=O)(O)OCC#N + hydrogen chloride, Cl -> COP(=O)(O)OCCl + hydrogen cyanide, C#N: ΔH 31 kJ/mol
  broken: C-C in COP(=O)(O)OCC#N 479, Cl-H in hydrogen chloride, Cl 431
  formed: C-Cl in COP(=O)(O)OCCl 351, C-H in hydrogen cyanide, C#N 528

CCC=CC(=O)CN + chlorine, ClCl -> hydrogen chloride, Cl + CC(Cl)C=CC(=O)CN: ΔH -124 kJ/mol
  broken: H-C in CCC=CC(=O)CN 343, Cl-Cl in chlorine, ClCl 242
  formed: H-Cl in hydrogen chloride, Cl 431, C-Cl in CC(Cl)C=CC(=O)CN 278

NCc1ccc2cc[nH]c2c1 + water, O -> NCc1ccc2c(O)c[nH]c2c1 + hydrogen, [H][H]: ΔH 91 kJ/mol
  broken: C-H in NCc1ccc2cc[nH]c2c1 501, O-H in water, O 496
  formed: C-O in NCc1ccc2c(O)c[nH]c2c1 471, H-H in hydrogen, [H][H] 435